Tautomeric equilibria (calculated, isolated molecules, 298.15 K, from a machine-learned potential, ±0.4 kcal/mol)

tautomer A: tautomer B, ΔH (A to B) (kcal/mol), ΔG (A to B) (kcal/mol), B at equilibrium (%)
CC(=O)CSCC(C)C: C=C(O)CSCC(C)C, 10.2, 11.0, <1
CC(=O)CSCC(C)C: CC(O)=CSCC(C)C, 5.9, 6.3, <1
CC(=O)CSCC(N)=O: CC(O)=CSCC(N)=O, 4.9, 5.0, <1
CC(=O)CSCC(N)=O: CC(=O)CSC=C(N)O, 22.7, 21.9, <1
CC(=O)CSCC(N)=O: C=C(O)CSC=C(N)O, 28.3, 29.0, <1
CC(=O)CSCC(N)=O: CC(=O)CSCC(=N)O, 11.2, 11.0, <1
CC(=O)CSCCC#N: CC(O)=CSCCC#N, 4.5, 5.3, <1
CC(=O)CSCCC#N: C=C(O)CSCCC#N, 10.1, 11.2, <1
CC(=O)CSCCN: CC(O)=CSCCN, 4.8, 5.5, <1
CC(=O)CSCCN: C=C(O)CSCCN, 9.5, 10.9, <1